Deprotonation enthalpies, computed (gas phase, 298.15 K, ±0.5 kcal/mol):

CS(=O)(=O)COC(=O)CS:

ion formed	atom	deprotonation enthalpy (kcal/mol)
CS(=O)(=O)COC(=O)C[S-]	S	333.0
CS(=O)(=O)COC(=O)[CH-]S	C	342.4
[CH2-]S(=O)(=O)COC(=O)CS	C	358.7
CS(=O)(=O)[CH-]OC(=O)CS	C	359.2

N#CC1NC(=O)NC1=O:

ion formed	atom	deprotonation enthalpy (kcal/mol)
N#CC1NC(=O)[N-]C1=O	N	326.8
N#C[c-]1[nH]c(=O)[nH]c1=O	C	328.9
N#CC1[N-]C(=O)NC1=O	N	331.6

CN(C)c1ncc(S)cn1:

ion formed	atom	deprotonation enthalpy (kcal/mol)
CN(C)c1ncc([S-])cn1	S	335.4

CC(=O)OCNC(=O)C(N)OC(C)=O:

ion formed	atom	deprotonation enthalpy (kcal/mol)
CC(=O)OC[N-]C(=O)C(N)OC(C)=O	N	345.9
[CH2-]C(=O)OCNC(=O)C(N)OC(C)=O	C	357.9
[CH2-]C(=O)OC(N)C(=O)NCOC(C)=O	C	358.3
CC(=O)OCNC(=O)[C-](N)OC(C)=O	C	366.1

OCCC=Cc1cccc(-c2ccccc2)c1:

ion formed	atom	deprotonation enthalpy (kcal/mol)
[O-]CCC=Cc1cccc(-c2ccccc2)c1	O	363.7

CC(C)(C)c1cc(C2CCC2)[nH]n1:

ion formed	atom	deprotonation enthalpy (kcal/mol)
CC(C)(C)c1cc(C2CCC2)[n-]n1	N	351.3

N#CCCCCON=O:

ion formed	atom	deprotonation enthalpy (kcal/mol)
N#C[CH-]CCCON=O	C	367.1

CSc1cccc(S(=O)(=O)NCC(C)C)c1:

ion formed	atom	deprotonation enthalpy (kcal/mol)
CSc1cccc(S(=O)(=O)[N-]CC(C)C)c1	N	340.6

C=CCC1C=CNC=C1:

ion formed	atom	deprotonation enthalpy (kcal/mol)
C=CCC1C=C[N-]C=C1	N	360.7